# Electron affinities of radicals (calculated, isolated molecules, 298.15 K, from a machine-learned potential, ±0.02 eV)

radical,anion,electron affinity (eV)
[CH2]C(=O)Oc1coc(C(N)=O)n1,[CH2-]C(=O)Oc1coc(C(N)=O)n1,2.491
CC(=O)Oc1coc(C([NH])=O)n1,CC(=O)Oc1coc(C([NH-])=O)n1,3.329